# Reaction energies (computed, isolated molecules, 298.15 K, from a machine-learned potential, ±0.6 kcal/mol)

reaction	type	heat of reaction (kcal/mol)	ΔG (kcal/mol)	log10 K
O=C(CF)NCC1CC1 + chlorine, ClCl → O=C(NCC1CC1)C(F)Cl + hydrogen chloride, Cl	chlorination of a saturated carbon	-27.1	-26.3	19.3
O=C(CF)NCC1CC1 + hydrogen, [H][H] → CCCCNC(=O)CF	opening of the three-membered ring with hydrogen	-36.1	-27.9	20.5
O=C(CF)NCC1CC1 + chlorine, ClCl → O=C(CF)NCC1(Cl)CC1 + hydrogen chloride, Cl	chlorination of a saturated carbon	-30.9	-30.0	22.0
O=C(CF)NCC1CC1 + water, O → aminomethylcyclopropane, NCC1CC1 + O=C(O)CF	hydrolysis of the C(=O)-N bond	10.9	9.5	-6.9
O=C(CF)NCC1CC1 + hydrogen, [H][H] → CC(C)CNC(=O)CF	opening of the three-membered ring with hydrogen	-38.0	-30.2	22.1
O=C(CF)NCC1CC1 + methane, C → methylcyclopropane, CC1CC1 + CNC(=O)CF	exchange of groups with methane	5.0	2.3	-1.7
O=C(CF)NCC1CC1 + methane, C → CCF + O=CNCC1CC1	exchange of groups with methane	7.1	5.0	-3.6